**Bonds broken and formed, calculated (isolated molecules, 298.15 K, bond dissociation enthalpies in kJ/mol, from a machine-learned potential, ±2 kJ/mol)**

C=CCCC(N)(O)C=O + [H][H] (hydrogen) -> C=CCCC(N)O + C=O (formaldehyde); broken C-C in C=CCCC(N)(O)C=O 332.3, H-H in [H][H] (hydrogen) 435.4; formed C-H in C=CCCC(N)O 392.2, C-H in C=O (formaldehyde) 368.5; ΔH 767.7 - 760.7 = 7.0 kJ/mol

O=C(Br)CC1CC1 + BrBr (bromine) -> O=C(Br)CBr + BrC1CC1 (bromocyclopropane); broken C-C in O=C(Br)CC1CC1 396.3, Br-Br in BrBr (bromine) 192.5; formed C-Br in O=C(Br)CBr 254.8, C-Br in BrC1CC1 (bromocyclopropane) 324.3; ΔH 588.8 - 579.1 = 9.7 kJ/mol

CCCCCCCBr + CCl (chloromethane) -> CCCCCCBr + CCCl (chloroethane); broken C-C in CCCCCCCBr 370.4, C-Cl in CCl (chloromethane) 349.7; formed C-C in CCCCCCBr 374.3, C-Cl in CCCl (chloroethane) 354.2; ΔH 720.1 - 728.5 = -8.4 kJ/mol

c1ccc(-c2ccc3ccccc3c2)cc1 + CCl (chloromethane) -> C (methane) + Clc1cccc2ccc(-c3ccccc3)cc12; broken H-C in c1ccc(-c2ccc3ccccc3c2)cc1 473.3, C-Cl in CCl (chloromethane) 349.7; formed H-C in C (methane) 438.0, C-Cl in Clc1cccc2ccc(-c3ccccc3)cc12 407.3; ΔH 823.0 - 845.3 = -22.3 kJ/mol

C#CC=C=CCc1ccc(C#N)cc1 + O (water) -> C#CC=C=CO + Cc1ccc(C#N)cc1; broken C-C in C#CC=C=CCc1ccc(C#N)cc1 260.6, O-H in O (water) 496.4; formed C-O in C#CC=C=CO 330.6, C-H in Cc1ccc(C#N)cc1 373.2; ΔH 757.0 - 703.8 = 53.2 kJ/mol

CC(Cl)CN + BrBr (bromine) -> CC(Cl)(Br)CN + Br (hydrogen bromide); broken C-H in CC(Cl)CN 406.2, Br-Br in BrBr (bromine) 192.5; formed C-Br in CC(Cl)(Br)CN 280.1, H-Br in Br (hydrogen bromide) 364.7; ΔH 598.7 - 644.8 = -46.1 kJ/mol

CC(=O)OCC(=O)N(C)CS(C)(=O)=O + Br (hydrogen bromide) -> CS(=O)(=O)CBr + CNC(=O)COC(C)=O; broken C-N in CC(=O)OCC(=O)N(C)CS(C)(=O)=O 394.1, Br-H in Br (hydrogen bromide) 364.7; formed C-Br in CS(=O)(=O)CBr 288.4, N-H in CNC(=O)COC(C)=O 450.2; ΔH 758.8 - 738.6 = 20.2 kJ/mol